Calculated geometry (isolated molecules, Å, at the energy minimum)

15
C5H8O2
O 0.65 -1.39 1.66
C -0.45 -1.46 0.79
O 0.24 0.86 -3.40
H 0.71 0.68 1.81
H 1.05 0.40 -3.16
C -0.43 -0.44 -0.27
H 0.23 2.25 -1.86
H -1.33 1.72 -2.49
H 1.51 -0.25 3.09
H -1.39 -1.37 1.35
C -0.33 1.38 -2.22
H -0.42 -2.45 0.34
C -0.41 0.40 -1.14
C 0.64 -0.21 2.44
H -0.27 -0.15 3.04

Structure: COCC#CCO

42
C15H20N4O3
O -1.98 0.00 2.53
H 1.84 2.49 -0.99
H 0.01 -0.51 4.07
C 2.28 -2.39 -1.63
H 2.58 0.45 1.17
C 2.83 0.67 -1.57
H -0.77 1.56 1.95
H -0.12 1.15 -0.04
H 2.68 -1.25 -3.47
H 0.97 -2.61 0.14
C -2.83 0.11 1.52
C -0.05 0.52 3.73
C -3.51 0.79 -0.48
C 0.81 -0.63 -0.75
C 1.61 -1.87 -0.33
H 0.96 0.94 3.68
C 1.89 -1.38 -2.73
H 1.00 -1.73 -3.26
N -4.02 -0.55 1.82
C 1.56 -0.09 -1.98
H 3.29 1.10 -2.47
O 0.04 -0.25 1.46
C -0.66 0.55 2.35
H 3.36 -2.44 -1.51
C 1.89 1.15 0.70
H -0.64 1.10 4.42
H 1.94 -3.40 -1.88
H 2.37 -1.61 0.41
O -4.72 1.07 -2.20
H -0.18 -0.95 -1.08
H 3.43 2.30 -0.28
N -2.52 0.77 0.44
H 1.67 1.93 1.43
H 3.56 -0.03 -1.15
N -3.49 1.36 -1.67
H -5.90 -1.04 1.16
C 2.52 1.76 -0.55
N -5.51 0.33 -1.36
H 0.93 0.57 -2.56
C 0.61 0.42 0.33
C -4.97 -0.53 0.94
C -4.76 0.15 -0.30

Structure: C[C@H](Oc1ncc2nonc2n1)O[C@H]1CCC[C@H]2CCC[C@H]21

42
C15H20N4O3
C -0.65 0.77 0.91
H 3.76 0.34 1.52
H 1.43 -0.55 1.49
C 3.30 -2.90 -0.53
H -2.64 -0.52 -1.02
C -3.57 0.66 1.21
C -1.01 2.22 -1.12
H -1.43 3.19 -1.40
H 2.83 -2.06 -3.83
H -3.71 0.59 -1.85
H -0.83 0.34 -2.18
N 3.80 -3.97 0.04
C -2.92 1.38 0.03
H -4.52 0.22 0.91
H -0.64 -0.55 2.62
H -1.47 2.72 0.96
N 2.37 -0.95 -2.17
H -2.52 -1.23 1.13
H -0.51 -0.04 0.18
C 2.92 1.02 1.67
H 2.78 1.17 2.74
H 0.08 2.30 -1.18
C -2.80 0.54 -1.26
H -1.85 1.49 -3.00
O 0.64 1.33 1.21
H -3.52 2.26 -0.21
N 2.82 -1.78 0.07
C 2.38 -0.89 -0.78
H -3.80 1.41 1.98
O 1.86 0.24 -0.36
C -2.66 -0.39 1.83
C -1.29 0.20 2.17
C 1.67 0.43 1.08
N 3.85 -4.25 -2.22
C -1.58 1.11 -2.02
C 3.34 -3.08 -1.94
O 4.13 -4.79 -1.01
H -1.41 1.02 2.89
C 2.84 -2.01 -2.75
H 3.13 1.97 1.20
H -3.12 -0.81 2.72
C -1.49 1.86 0.28

Structure: C[C@H](Oc1ncc2nonc2n1)O[C@H]1CCC[C@@H]2CCC[C@@H]21